Bond dissociation enthalpies (computed, gas phase, 298.15 K, ±2 kJ/mol)

O=CCNC(=O)OCO

bond,radicals formed,bond dissociation enthalpy (kJ/mol)
N-H,O=CC[N]C(=O)OCO + [H] (hydrogen atom),463
O-H,[O]COC(=O)NCC=O + [H] (hydrogen atom),450
C-N,[NH]CC=O + O=[C]OCO,435
C-O,[CH2]OC(=O)NCC=O + [OH] (hydroxyl radical),424
C-O,O=[C]NCC=O + [O]CO,417
C-H,O=CCNC(=O)O[CH]O + [H] (hydrogen atom),410
C-O,[O]C(=O)NCC=O + [CH2]O,395
C-H,O=[C]CNC(=O)OCO + [H] (hydrogen atom),381
C-N,[CH2]C=O + [NH]C(=O)OCO,379
C-H,O=C[CH]NC(=O)OCO + [H] (hydrogen atom),336
C-C,[CH]=O (formyl radical) + [CH2]NC(=O)OCO,325

O=CCNC(=O)OCS

bond,radicals formed,bond dissociation enthalpy (kJ/mol)
N-H,O=CC[N]C(=O)OCS + [H] (hydrogen atom),464
C-N,[NH]CC=O + O=[C]OCS,433
C-O,O=[C]NCC=O + [O]CS,416
C-H,O=CCNC(=O)O[CH]S + [H] (hydrogen atom),406
C-H,O=[C]CNC(=O)OCS + [H] (hydrogen atom),381
C-N,[CH2]C=O + [NH]C(=O)OCS,378
S-H,O=CCNC(=O)OC[S] + [H] (hydrogen atom),368
C-O,[O]C(=O)NCC=O + [CH2]S,352
C-H,O=C[CH]NC(=O)OCS + [H] (hydrogen atom),335
C-C,[CH]=O (formyl radical) + [CH2]NC(=O)OCS,325
C-S,[CH2]OC(=O)NCC=O + [SH] (sulfanyl radical),313

O=CCOC(=O)NCF

bond,radicals formed,bond dissociation enthalpy (kJ/mol)
C-F,[CH2]NC(=O)OCC=O + [F] (fluorine atom),458
N-H,O=CCOC(=O)[N]CF + [H] (hydrogen atom),457
C-N,O=[C]OCC=O + [NH]CF,427
C-N,[NH]C(=O)OCC=O + [CH2]F,423
C-H,O=CCOC(=O)N[CH]F + [H] (hydrogen atom),419
C-O,[O]CC=O + O=[C]NCF,417
C-H,O=[C]COC(=O)NCF + [H] (hydrogen atom),372
C-H,O=C[CH]OC(=O)NCF + [H] (hydrogen atom),366
C-O,[CH2]C=O + [O]C(=O)NCF,335
C-C,[CH]=O (formyl radical) + [CH2]OC(=O)NCF,335

O=CCOC(=O)NCO

bond,radicals formed,bond dissociation enthalpy (kJ/mol)
N-H,O=CCOC(=O)[N]CO + [H] (hydrogen atom),457
O-H,[O]CNC(=O)OCC=O + [H] (hydrogen atom),450
C-N,O=[C]OCC=O + [NH]CO,438
C-O,[O]CC=O + O=[C]NCO,422
C-N,[NH]C(=O)OCC=O + [CH2]O,413
C-H,O=CCOC(=O)N[CH]O + [H] (hydrogen atom),406
C-O,[CH2]NC(=O)OCC=O + [OH] (hydroxyl radical),391
C-H,O=[C]COC(=O)NCO + [H] (hydrogen atom),374
C-H,O=C[CH]OC(=O)NCO + [H] (hydrogen atom),369
C-O,[CH2]C=O + [O]C(=O)NCO,340
C-C,[CH]=O (formyl radical) + [CH2]OC(=O)NCO,339

O=CCOC(=O)NCS

bond,radicals formed,bond dissociation enthalpy (kJ/mol)
N-H,O=CCOC(=O)[N]CS + [H] (hydrogen atom),450
C-N,O=[C]OCC=O + [NH]CS,433
C-O,[O]CC=O + O=[C]NCS,421
C-H,O=CCOC(=O)N[CH]S + [H] (hydrogen atom),388
C-N,[NH]C(=O)OCC=O + [CH2]S,381
C-H,O=[C]COC(=O)NCS + [H] (hydrogen atom),375
S-H,O=CCOC(=O)NC[S] + [H] (hydrogen atom),370
C-H,O=C[CH]OC(=O)NCS + [H] (hydrogen atom),369
C-O,[CH2]C=O + [O]C(=O)NCS,340
C-C,[CH]=O (formyl radical) + [CH2]OC(=O)NCS,339
C-S,[CH2]NC(=O)OCC=O + [SH] (sulfanyl radical),291

C#CCCOC(=O)O

bond,radicals formed,bond dissociation enthalpy (kJ/mol)
C-H,[C]#CCCOC(=O)O + [H] (hydrogen atom),559
C-C,[C]#C + [CH2]COC(=O)O,525
C-O,C#CCCO[C]=O + [OH] (hydroxyl radical),469
O-H,C#CCCOC([O])=O + [H] (hydrogen atom),462
C-O,C#CCC[O] + O=[C]O,424
C-H,C#CC[CH]OC(=O)O + [H] (hydrogen atom),418
C-H,C#C[CH]COC(=O)O + [H] (hydrogen atom),380
C-O,C#CC[CH2] + [O]C(=O)O,379
C-C,C#C[CH2] + [CH2]OC(=O)O,331